**Calculated electron affinities of radicals (isolated molecules, 298.15 K, ±2 kJ/mol)**

radical	anion	electron affinity (kJ/mol)
Cc1coc([NH])n1	Cc1coc([NH-])n1	181.5
[N-]=[N+]=NC(=O)[CH]c1ccco1	[N-]=[N+]=NC(=O)[CH-]c1ccco1	192.8
CS(=O)(=O)[C]1CCN(Cl)CC1	CS(=O)(=O)[C-]1CCN(Cl)CC1	206.5
[CH2]S(=O)(=O)CC(CC=C)(OC)OC	C=CCC(CS([CH2-])(=O)=O)(OC)OC	211.5
C=CCC([CH]S(C)(=O)=O)(OC)OC	C=CCC([CH-]S(C)(=O)=O)(OC)OC	227.5
[CH2]S(=O)(=O)C1CCN(Cl)CC1	[CH2-]S(=O)(=O)C1CCN(Cl)CC1	241.2
NC(=O)c1ccc(C(=O)O[O])o1	NC(=O)c1ccc(C(=O)O[O-])o1	259.6
CN(C)C1C[C](C(N)=O)C(=O)O1	CN(C)C1C[C-](C(N)=O)C(=O)O1	259.7
[NH]c1nccc(C=O)n1	[NH-]c1nccc(C=O)n1	273.0
CN(C)C1CC(C([NH])=O)C(=O)O1	CN(C)C1CC(C([NH-])=O)C(=O)O1	315.4
[NH]C(=O)c1ccc(C(=O)OO)o1	[NH-]C(=O)c1ccc(C(=O)OO)o1	342.4